**Conformers, calculated (isolated molecules, atoms numbered as in the SMILES, hydrogens last, machine-learned potential, ±0.4 kJ/mol)**

**CNc1nc(NO)cc(S(N)(=O)=O)c1/C=N/O**

conformer,shape,energy above the lowest (kJ/mol)
1,C1-N2-C3-N4 -2°; N4-C5-N6-O7 -153°; C5-N6-O7-H23 -121°; C8-C9-S10-N11 -117°; C9-S10-N11-H25 101°; hydrogen bond N2-H···N16 1.90 Å,0.00
2,C1-N2-C3-N4 0°; N4-C5-N6-O7 154°; C5-N6-O7-H23 123°; C8-C9-S10-N11 1°; C9-S10-N11-H25 114°; hydrogen bond N2-H···N16 1.89 Å,2.54
3,C1-N2-C3-N4 0°; N4-C5-N6-O7 15°; C5-N6-O7-H23 -8°; C8-C9-S10-N11 -1°; C9-S10-N11-H25 -115°; hydrogen bond N2-H···N16 1.88 Å; hydrogen bond O7-H···N4 1.90 Å,6.55
4,C1-N2-C3-N4 -7°; N4-C5-N6-O7 154°; C5-N6-O7-H23 120°; C8-C9-S10-N11 113°; C9-S10-N11-H25 -72°; hydrogen bond N11-H···N16 2.09 Å,12.75

**CNc1nc(NO)cc(S(N)(=O)=O)c1/C=N\O**

conformer,shape,energy above the lowest (kJ/mol)
1,C1-N2-C3-N4 -9°; N4-C5-N6-O7 153°; C5-N6-O7-H23 121°; C8-C9-S10-N11 118°; C9-S10-N11-H25 -114°; hydrogen bond N2-H···O17 2.04 Å,0.00
2,C1-N2-C3-N4 -9°; N4-C5-N6-O7 -154°; C5-N6-O7-H23 -122°; C8-C9-S10-N11 120°; C9-S10-N11-H25 115°; hydrogen bond N2-H···O17 2.03 Å,0.56
3,C1-N2-C3-N4 -9°; N4-C5-N6-O7 -15°; C5-N6-O7-H23 8°; C8-C9-S10-N11 120°; C9-S10-N11-H25 -112°; hydrogen bond N2-H···O17 1.99 Å; hydrogen bond O7-H···N4 1.90 Å,4.36
4,C1-N2-C3-N4 8°; N4-C5-N6-O7 15°; C5-N6-O7-H23 -9°; C8-C9-S10-N11 -4°; C9-S10-N11-H25 118°; hydrogen bond N2-H···O17 1.95 Å; hydrogen bond O7-H···N4 1.90 Å,11.06